Distorted molecules, calculated positions (Å) and forces (meV/Å, ±9). Atoms in the order of the SMILES, hydrogens last

N#CCC(=O)/C=C(/O)S

Energy above the relaxed shape: 2455 meV

{"atoms": ["N", "C", "C", "C", "O", "C", "C", "O", "S", "H", "H", "H", "H", "H"],
 "positions": [[-1.821, 0.515, 2.765], [-0.847, 0.525, 2.318], [0.651, 0.75, 1.796], [0.887, 0.195, 0.224], [1.92, 0.506, -0.227], [-0.385, -0.304, -0.534], [-0.346, -0.661, -1.716], [-1.452, -1.117, -2.415], [0.977, -0.589, -2.862], [0.777, 1.758, 1.907], [1.281, -0.018, 2.409], [-1.329, -0.266, -0.021], [-2.244, -0.946, -1.79], [1.787, -0.078, -1.785]],
 "forces": [[-11866.0, -359.0, 5206.0], [14560.0, 761.0, -6164.0], [-2766.0, -6461.0, -295.0], [-5854.0, 1527.0, 2553.0], [3191.0, -3.0, -1334.0], [2162.0, 2666.0, 8648.0], [-348.0, -2564.0, -9107.0], [-1445.0, 919.0, 2250.0], [867.0, 387.0, 1692.0], [1181.0, 2348.0, 122.0], [-828.0, 2068.0, -795.0], [-2.0, -141.0, 496.0], [1670.0, -621.0, -1625.0], [-521.0, -528.0, -1648.0]]}

COC(=O)/C=C/C=C/C=C/P(C)C

Energy above the relaxed shape: 1164 meV

{"atoms": ["C", "O", "C", "O", "C", "C", "C", "C", "C", "C", "P", "C", "C", "H", "H", "H", "H", "H", "H", "H", "H", "H", "H", "H", "H", "H", "H", "H"],
 "positions": [[-0.534, 2.367, -6.301], [-0.391, 1.371, -5.286], [-0.463, 1.847, -4.029], [-0.605, 2.876, -3.803], [-0.323, 0.76, -3.047], [-0.38, 1.021, -1.731], [-0.261, 0.015, -0.706], [-0.33, 0.296, 0.611], [-0.219, -0.703, 1.649], [-0.295, -0.419, 2.964], [-0.304, -1.6, 4.328], [1.153, -0.98, 5.264], [0.439, -3.077, 3.535], [-1.492, 2.87, -6.205], [-0.472, 1.835, -7.243], [0.262, 3.104, -6.223], [-0.181, -0.243, -3.428], [-0.527, 2.05, -1.423], [-0.113, -1.012, -1.024], [-0.479, 1.325, 0.924], [-0.071, -1.726, 1.321], [-0.459, 0.616, 3.254], [2.047, -0.935, 4.642], [0.937, 0.014, 5.652], [1.335, -1.638, 6.113], [-0.274, -3.536, 2.854], [1.354, -2.834, 2.994], [0.666, -3.803, 4.314]],
 "forces": [[45.0, -152.0, 162.0], [128.0, -972.0, -1200.0], [2273.0, -16441.0, -3282.0], [-2535.0, 18346.0, 4216.0], [111.0, -850.0, 162.0], [2.0, -2.0, -181.0], [9.0, -16.0, 72.0], [2.0, 3.0, -25.0], [-2.0, -1.0, 44.0], [-9.0, -15.0, -9.0], [14.0, -1.0, -10.0], [1.0, -21.0, 0.0], [11.0, 2.0, 40.0], [-41.0, 31.0, -36.0], [-7.0, 41.0, -3.0], [18.0, 32.0, -33.0], [7.0, -37.0, 88.0], [-2.0, 21.0, 41.0], [-5.0, 14.0, -1.0], [-1.0, -11.0, 1.0], [-2.0, -2.0, -7.0], [3.0, 11.0, -2.0], [-3.0, 3.0, 0.0], [-2.0, 13.0, 5.0], [1.0, 6.0, -5.0], [-20.0, -11.0, -20.0], [7.0, 5.0, -11.0], [-2.0, 6.0, -2.0]]}